## Reaction enthalpies from bond strengths (calculated, isolated molecules, 298.15 K, bond dissociation enthalpies in kcal/mol, machine-learned potential, ±0.5 kcal/mol)

O=C(O)C(=O)CC(F)(F)F + ClCl (chlorine) -> O=C(O)C(=O)Cl + FC(F)(F)CCl
Broken: C-C in O=C(O)C(=O)CC(F)(F)F 85.9, Cl-Cl in ClCl (chlorine) 57.8
Formed: C-Cl in O=C(O)C(=O)Cl 80.8, C-Cl in FC(F)(F)CCl 82.6
ΔH = 143.7 - 163.4 = -19.7 kcal/mol